Computed reaction enthalpies from bond strengths (isolated molecules, 298.15 K, bond dissociation enthalpies in kJ/mol, machine-learned potential, ±1.9 kJ/mol)

O=C1OCCC1Br + N (ammonia) → NC1CCOC1=O + Br (hydrogen bromide): ΔH 4.2 kJ/mol
  broken: C-Br in O=C1OCCC1Br 262.4, N-H in N (ammonia) 448.6
  formed: C-N in NC1CCOC1=O 342.1, Br-H in Br (hydrogen bromide) 364.7